**Conformers of CP(C)[C@@H]1CCC=C[C@H]1CCO, calculated (gas phase, atoms numbered as in the SMILES, hydrogens last, machine-learned potential, ±0.1 kcal/mol)**

| conformer | shape | ΔE (kcal/mol) |
| --- | --- | --- |
| 1 | C1-P2-C4-C5 38°; C8-C9-C10-C11 -79°; C9-C10-C11-O12 -63°; C10-C11-O12-H31 -55° | 0.00 |
| 2 | C1-P2-C4-C5 42°; C8-C9-C10-C11 -66°; C9-C10-C11-O12 -58°; C10-C11-O12-H31 -177° | 0.74 |
| 3 | C1-P2-C4-C5 -60°; C8-C9-C10-C11 66°; C9-C10-C11-O12 -171°; C10-C11-O12-H31 -62° | 0.89 |
| 4 | C1-P2-C4-C5 40°; C8-C9-C10-C11 -86°; C9-C10-C11-O12 63°; C10-C11-O12-H31 -180° | 1.08 |
| 5 | C1-P2-C4-C5 38°; C8-C9-C10-C11 -74°; C9-C10-C11-O12 178°; C10-C11-O12-H31 -180° | 1.29 |